**Calculated isomers of C3H5NO6S (gas phase, 298.15 K, ±0.5 kcal/mol)**

| isomer | ΔH relative to the lowest isomer listed (kcal/mol) |
| --- | --- |
| CS(=O)(=O)N(C(=O)O)C(=O)O | 0.0 |
| C[S@@](=O)CC(=O)OO[N+](=O)[O-] | 180.3 |